Conformers, calculated (gas phase, atoms numbered as in the SMILES, hydrogens last, ±0.1 kcal/mol)

**O/N=C\c1ccc2n[nH]c(C(F)(F)F)c2c1**

conformer: shape | ΔE (kcal/mol)
- 1: H17-O1-N2-C3 180°; N2-C3-C4-C5 -180°; N9-C10-C11-F12 -131° | 0.00
- 2: H17-O1-N2-C3 180°; N2-C3-C4-C5 -3°; N9-C10-C11-F12 -121° | 0.49

**O=C(O)c1cc(O)nc(C(=O)O)n1**

- 1: O1-C2-O3-H14 180°; O1-C2-C4-C5 0°; C5-C6-O7-H16 180°; N8-C9-C10-O11 -180°; C9-C10-O12-H17 0°; hydrogen bond O3-H···N13 2.01 Å; hydrogen bond O12-H···N8 2.02 Å | 0.00
- 2: O1-C2-O3-H14 180°; O1-C2-C4-C5 0°; C5-C6-O7-H16 180°; N8-C9-C10-O11 179°; C9-C10-O12-H17 -180°; hydrogen bond O3-H···N13 2.00 Å | 0.52
- 3: O1-C2-O3-H14 180°; O1-C2-C4-C5 1°; C5-C6-O7-H16 180°; N8-C9-C10-O11 5°; C9-C10-O12-H17 -180°; hydrogen bond O3-H···N13 2.00 Å | 0.52
- 4: O1-C2-O3-H14 0°; O1-C2-C4-C5 0°; C5-C6-O7-H16 -180°; N8-C9-C10-O11 -1°; C9-C10-O12-H17 0°; hydrogen bond O12-H···N13 1.98 Å | 0.88
- 5: O1-C2-O3-H14 180°; O1-C2-C4-C5 0°; C5-C6-O7-H16 -180°; N8-C9-C10-O11 -1°; C9-C10-O12-H17 0°; hydrogen bond O3-H···N13 2.07 Å; hydrogen bond O12-H···N13 2.05 Å | 1.35

**CCc1ncc(C)cc1C(=O)Nc1cnc(C(F)(F)F)s1**

- 1: C1-C2-C3-N4 82°; C8-C9-C10-O11 -136°; C9-C10-N12-C13 -179°; C10-N12-C13-C14 -180°; N15-C16-C17-F18 59° | 0.00
- 2: C1-C2-C3-N4 75°; C8-C9-C10-O11 39°; C9-C10-N12-C13 179°; C10-N12-C13-C14 179°; N15-C16-C17-F18 -176° | 0.19
- 3: C1-C2-C3-N4 106°; C8-C9-C10-O11 134°; C9-C10-N12-C13 179°; C10-N12-C13-C14 180°; N15-C16-C17-F18 -1° | 0.96
- 4: C1-C2-C3-N4 -12°; C8-C9-C10-O11 -136°; C9-C10-N12-C13 179°; C10-N12-C13-C14 -178°; N15-C16-C17-F18 -56° | 0.97
- 5: C1-C2-C3-N4 -83°; C8-C9-C10-O11 56°; C9-C10-N12-C13 180°; C10-N12-C13-C14 179°; N15-C16-C17-F18 -55° | 1.22

**C=C[C@H]1CO[C@H](CO)C1**

- 1: C1-C2-C3-C4 122°; O5-C6-C7-O8 -61°; C6-C7-O8-H19 57° | 0.00
- 2: C1-C2-C3-C4 121°; O5-C6-C7-O8 53°; C6-C7-O8-H19 -48°; hydrogen bond O8-H···O5 2.24 Å | 0.48
- 3: C1-C2-C3-C4 127°; O5-C6-C7-O8 -56°; C6-C7-O8-H19 56° | 0.94
- 4: C1-C2-C3-C4 -13°; O5-C6-C7-O8 -56°; C6-C7-O8-H19 55° | 0.96
- 5: C1-C2-C3-C4 8°; O5-C6-C7-O8 -61°; C6-C7-O8-H19 57° | 1.17

**O=C(NC1Cc2cnncc2C1)c1cnnnc1**

- 1: O1-C2-N3-C4 -4°; C2-N3-C4-C5 167°; O1-C2-C13-C14 -163° | 0.00
- 2: O1-C2-N3-C4 1°; C2-N3-C4-C5 -75°; O1-C2-C13-C14 160° | 0.02
- 3: O1-C2-N3-C4 3°; C2-N3-C4-C5 74°; O1-C2-C13-C14 158° | 0.47
- 4: O1-C2-N3-C4 2°; C2-N3-C4-C5 -62°; O1-C2-C13-C14 -20° | 0.78
- 5: O1-C2-N3-C4 -150°; C2-N3-C4-C5 -160°; O1-C2-C13-C14 -133° | 4.88

**CO/N=C(/C(=O)OC)[C@@]1(N(C)C)CC[C@@H](NN)CC1**

- 1: C1-O2-N3-C4 -179°; N3-C4-C5-O6 -84°; C4-C5-O7-C8 179°; N3-C4-C9-N10 -63°; C4-C9-N10-C11 88°; C4 on C9 equatorial; N10 on C9 axial; N16 on C15 axial | 0.00
- 2: C1-O2-N3-C4 -179°; N3-C4-C5-O6 -59°; C4-C5-O7-C8 179°; N3-C4-C9-N10 -59°; C4-C9-N10-C11 164°; C4 on C9 axial; N10 on C9 equatorial; N16 on C15 equatorial | 2.66
- 3: C1-O2-N3-C4 -179°; N3-C4-C5-O6 -91°; C4-C5-O7-C8 -180°; N3-C4-C9-N10 -76°; C4-C9-N10-C11 -57°; C4 on C9 equatorial; N10 on C9 axial; N16 on C15 axial | 4.29
- 4: C1-O2-N3-C4 179°; N3-C4-C5-O6 -89°; C4-C5-O7-C8 179°; N3-C4-C9-N10 -57°; C4-C9-N10-C11 135°; C4 on C9 equatorial; N10 on C9 axial; N16 on C15 axial | 4.85